Reaction energies (calculated, gas phase, 298.15 K, ±0.8 kcal/mol)

reaction                                                                   reaction enthalpy (kcal/mol)  ΔG (kcal/mol)
Fc1nc(C(Cl)c2ccccc2)cs1 + Cl ⇌ Fc1nc(Cc2ccccc2)cs1 + ClCl                  26.0                          25.3
O=[N+]([O-])c1sc(F)nc1Cc1ccccc1 + O ⇌ Fc1nc(Cc2ccccc2)cs1 + O[N+](=O)[O-]  23.7                          21.8
O=[N+]([O-])c1ccccc1Cc1csc(F)n1 + O ⇌ Fc1nc(Cc2ccccc2)cs1 + O[N+](=O)[O-]  28.3                          26.2
Cc1ccccc1 + Cc1csc(F)n1 ⇌ Fc1nc(Cc2ccccc2)cs1 + C                          -3.0                          0.2